Proton affinities, calculated (gas phase, 298.15 K, from a machine-learned potential, ±0.6 kcal/mol)

**CC(=O)N1CC(C(=O)O)CC2(N)NCOC12**

ion formed: atom | proton affinity (kcal/mol)
- CC(=O)N1CC(C(=O)O)CC2(N)[NH2+]COC12: N | 228.5
- CC(=O)N1CC(C(=O)O)CC2([NH3+])NCOC12: N | 226.0
- CC(=[OH+])N1CC(C(=O)O)CC2(N)NCOC12: O | 223.5

**CC(=O)N1CC(O)CCC1C(N)=O**

- CC(=[OH+])N1CC(O)CCC1C(N)=O: O | 221.1

**CC(=O)N1CC(OC(F)(F)F)COC1F**

- CC(=[OH+])N1CC(OC(F)(F)F)COC1F: O | 207.0
- CC(=O)N1CC(OC(F)(F)F)C[OH+]C1F: O | 184.1

**CC(=O)N1CC2CCCCC2O1**

- CC(=[OH+])N1CC2CCCCC2O1: O | 222.2

**CC(=O)N1CC2CCOC21**

- CC(=[OH+])N1CC2CCOC21: O | 220.2